**Calculated reaction enthalpies from bond strengths (gas phase, 298.15 K, bond dissociation enthalpies in kcal/mol, machine-learned potential, ±0.6 kcal/mol)**

Clc1nc(Cc2ccccc2)cs1 + hydrogen sulfide, S -> thiophenol, Sc1ccccc1 + Cc1csc(Cl)n1
Broken: C-C in Clc1nc(Cc2ccccc2)cs1 90.9, S-H in hydrogen sulfide, S 90.9
Formed: C-S in thiophenol, Sc1ccccc1 87.6, C-H in Cc1csc(Cl)n1 90.5
ΔH = 181.8 - 178.1 = 3.7 kcal/mol